Vibrations (computed, gas phase, harmonic)

COC(=O)n1cc(CS[C@H]2N[C@H]3CCC[C@H]32)nc1SC(F)(F)F, C13H16F3N3O2S2

Vibrational wavenumbers, cm⁻¹: 10, 24, 26, 37, 47, 51, 65, 83, 102, 114, 129, 148, 151, 184, 201, 224, 247, 267, 268, 314, 338, 358, 376, 386, 406, 412, 430, 480, 506, 544, 546, 569, 584, 620, 637, 687, 705, 742, 748, 768, 771, 781, 825, 830, 834, 845, 858, 891, 901, 929, 950, 966, 987, 1000, 1016, 1039, 1065, 1078, 1099, 1110, 1139, 1142, 1148, 1176, 1179, 1185, 1188, 1198, 1207, 1227, 1239, 1260, 1268, 1277, 1286, 1291, 1319, 1329, 1341, 1342, 1360, 1362, 1374, 1387, 1416, 1446, 1466, 1477, 1485, 1491, 1498, 1505, 1507, 1613, 1816, 3029, 3032, 3042, 3064, 3065, 3071, 3074, 3093, 3100, 3115, 3119, 3123, 3162, 3192, 3294, 3561
Zero-point energy: 774 kJ/mol
Entropy at 298.15 K (vibrations below 60 cm^-1 counted as 60): 658.7 J/(mol K)
Rotational constants (GHz): 0.326, 0.160, 0.139

COC(=O)n1cc(CS[C@H]2N[C@H]3CCC[C@@H]32)nc1SC(F)(F)F, C13H16F3N3O2S2

Vibrational wavenumbers, cm⁻¹: 10, 24, 38, 52, 62, 72, 75, 94, 98, 112, 132, 143, 148, 168, 186, 195, 213, 250, 281, 318, 323, 332, 364, 372, 378, 424, 468, 476, 494, 512, 552, 566, 597, 606, 639, 650, 680, 733, 753, 765, 773, 780, 784, 818, 841, 843, 867, 899, 904, 936, 965, 977, 993, 998, 1004, 1035, 1091, 1110, 1132, 1145, 1148, 1148, 1181, 1187, 1189, 1194, 1198, 1203, 1210, 1226, 1247, 1258, 1262, 1273, 1292, 1295, 1300, 1321, 1339, 1340, 1352, 1361, 1420, 1427, 1437, 1464, 1489, 1490, 1498, 1507, 1510, 1513, 1519, 1625, 1804, 2966, 3038, 3052, 3061, 3065, 3068, 3073, 3076, 3104, 3118, 3130, 3130, 3164, 3195, 3303, 3503
Zero-point energy: 775 kJ/mol
Entropy at 298.15 K (vibrations below 60 cm^-1 counted as 60): 662.1 J/(mol K)
Rotational constants (GHz): 0.330, 0.141, 0.109

Sc1cc2cccc(Cc3ccccc3)c2[nH]1, C15H13NS

Vibrational wavenumbers, cm⁻¹: 25, 33, 53, 106, 137, 155, 180, 227, 271, 276, 308, 314, 402, 410, 458, 466, 491, 509, 560, 578, 605, 627, 628, 645, 710, 720, 756, 765, 781, 817, 834, 863, 878, 903, 922, 947, 952, 968, 974, 990, 1007, 1018, 1049, 1052, 1076, 1100, 1127, 1173, 1181, 1199, 1202, 1221, 1225, 1262, 1303, 1323, 1343, 1349, 1369, 1376, 1427, 1463, 1477, 1489, 1523, 1532, 1557, 1631, 1638, 1652, 1656, 2673, 3026, 3073, 3165, 3171, 3174, 3186, 3187, 3196, 3202, 3208, 3260, 3637
Zero-point energy: 624 kJ/mol
Entropy at 298.15 K (vibrations below 60 cm^-1 counted as 60): 497.7 J/(mol K)
Rotational constants (GHz): 0.528, 0.374, 0.247

CC#C[C@H](C[SiH3])C(=O)O, C6H10O2Si

Vibrational wavenumbers, cm⁻¹: 26, 35, 54, 72, 96, 140, 199, 249, 285, 316, 421, 427, 516, 542, 552, 620, 648, 693, 739, 806, 866, 912, 948, 962, 974, 1038, 1057, 1058, 1153, 1168, 1213, 1235, 1307, 1331, 1395, 1420, 1448, 1492, 1492, 1814, 2248, 2250, 2267, 2321, 3024, 3050, 3057, 3112, 3125, 3126, 3772
Zero-point energy: 377 kJ/mol
Entropy at 298.15 K (vibrations below 60 cm^-1 counted as 60): 450.1 J/(mol K)
Rotational constants (GHz): 1.415, 1.089, 0.707

N#CCNC(=O)[C@]1(N)CCCC[C@H](Cl)N1, C9H15ClN4O

Vibrational wavenumbers, cm⁻¹: 18, 41, 53, 71, 109, 168, 193, 215, 233, 271, 282, 294, 315, 341, 342, 351, 391, 422, 463, 479, 514, 548, 595, 629, 639, 694, 733, 758, 788, 814, 865, 872, 907, 926, 928, 955, 985, 1040, 1053, 1080, 1090, 1125, 1131, 1155, 1202, 1226, 1249, 1262, 1288, 1294, 1312, 1315, 1348, 1383, 1386, 1387, 1400, 1414, 1422, 1478, 1482, 1484, 1497, 1512, 1544, 1563, 1668, 1753, 2299, 3031, 3032, 3049, 3051, 3073, 3073, 3091, 3104, 3110, 3122, 3127, 3506, 3512, 3595, 3597
Zero-point energy: 659 kJ/mol
Entropy at 298.15 K (vibrations below 60 cm^-1 counted as 60): 512.6 J/(mol K)
Rotational constants (GHz): 0.994, 0.295, 0.276

N#CCNC(=O)[C@]1(N)CCCC[C@@H](Cl)N1, C9H15ClN4O

Vibrational wavenumbers, cm⁻¹: 20, 39, 54, 101, 114, 137, 182, 225, 252, 260, 281, 299, 308, 323, 336, 349, 363, 401, 453, 467, 517, 553, 587, 604, 633, 660, 739, 756, 784, 812, 861, 878, 904, 920, 940, 963, 985, 1039, 1050, 1075, 1099, 1118, 1126, 1155, 1202, 1229, 1246, 1267, 1276, 1296, 1308, 1315, 1339, 1375, 1385, 1390, 1397, 1398, 1435, 1468, 1480, 1491, 1497, 1508, 1525, 1553, 1671, 1755, 2297, 3016, 3040, 3045, 3061, 3072, 3082, 3088, 3100, 3104, 3137, 3141, 3509, 3578, 3586, 3600
Zero-point energy: 658 kJ/mol
Entropy at 298.15 K (vibrations below 60 cm^-1 counted as 60): 513.1 J/(mol K)
Rotational constants (GHz): 0.846, 0.329, 0.270